Torsional energies (computed, gas phase, the rest relaxed at each angle, atoms numbered as in the SMILES, hydrogens last, ±0.1 kcal/mol):

**C/N=C/CN(C)C**

N2-C3-C4-N5 angle (degrees)	energy (kcal/mol)
-150	0.3
-120	0.0
-90	1.3
-60	3.6
-30	3.4
0	2.3
30	3.4
60	3.6
90	1.3
120	0.0
150	0.3
180	1.4

**CC(=O)c1cccc(CCl)c1**

C7-C8-C9-Cl10 angle (degrees)	energy (kcal/mol)
-150	1.2
-120	0.6
-90	0.1
-60	0.1
-30	0.6
0	0.9
30	0.6
60	0.1
90	0.1
120	0.6
150	1.2
180	1.5

**N#CCCN**

C2-C3-C4-N5 angle (degrees)	energy (kcal/mol)
-150	2.3
-120	3.9
-90	1.6
-60	0.0
-30	2.7
0	5.8
30	2.7
60	0.0
90	1.6
120	3.9
150	2.3
180	0.7

**C#CC/C=N/N**

C2-C3-C4-N5 angle (degrees)	energy (kcal/mol)
-150	0.5
-120	0.0
-90	1.2
-60	2.8
-30	2.4
0	1.9
30	2.4
60	2.8
90	1.2
120	0.0
150	0.5
180	1.4